## Bond lengths and angles, computed (isolated molecules, atoms numbered as in the SMILES, hydrogens last)

### C[C@H](c1ncsn1)[C@H](F)N[C@H]1C[C@@H]([N+](=O)[O-])[C@@H](NN)[C@@H]1NO

| bond | length (Å) |
| --- | --- |
| C1-C2 | 1.525 |
| C2-C3 | 1.504 |
| C3:N4 | 1.370 |
| N4:C5 | 1.308 |
| C5:S6 | 1.700 |
| S6:N7 | 1.642 |
| C2-C8 | 1.529 |
| C8-F9 | 1.411 |
| C8-N10 | 1.416 |
| N10-C11 | 1.459 |
| C11-C12 | 1.540 |
| C12-C13 | 1.543 |
| C13-N14 | 1.500 |
| N14=O15 | 1.217 |
| N14-O16 | 1.227 |
| C13-C17 | 1.532 |
| C17-N18 | 1.445 |
| N18-N19 | 1.436 |
| C17-C20 | 1.527 |
| C20-N21 | 1.454 |
| N21-O22 | 1.441 |
| N7:C3 | 1.317 |
| C20-C11 | 1.527 |
| C1-H23 | 1.089 |
| C1-H24 | 1.088 |
| C1-H25 | 1.086 |
| C2-H26 | 1.091 |
| C5-H27 | 1.079 |
| C8-H28 | 1.090 |
| N10-H29 | 1.009 |
| C11-H30 | 1.090 |
| C12-H31 | 1.091 |
| C12-H32 | 1.087 |
| C13-H33 | 1.083 |
| C17-H34 | 1.091 |
| N18-H35 | 1.014 |
| N19-H36 | 1.010 |
| N19-H37 | 1.015 |
| C20-H38 | 1.094 |
| N21-H39 | 1.019 |
| O22-H40 | 0.964 |

| angle | value (degrees) |
| --- | --- |
| C1-C2-C3 | 111.3 |
| C1-C2-C8 | 111.7 |
| C3-C2-C8 | 107.1 |
| C2-C3-N4 | 121.2 |
| C2-C3-N7 | 120.4 |
| N4-C3-N7 | 118.5 |
| C3-N4-C5 | 108.6 |
| N4-C5-S6 | 112.2 |
| C5-S6-N7 | 92.6 |
| S6-N7-C3 | 108.1 |
| C2-C8-F9 | 108.2 |
| C2-C8-N10 | 112.7 |
| F9-C8-N10 | 111.2 |
| C8-N10-C11 | 116.6 |

### C[C@H](c1ncsn1)[C@H](F)N[C@@H]1C[C@H]([N+](=O)[O-])[C@@H](NN)[C@H]1NO

| bond | length (Å) |
| --- | --- |
| C1-C2 | 1.521 |
| C2-C3 | 1.502 |
| C3:N4 | 1.373 |
| N4:C5 | 1.305 |
| C5:S6 | 1.703 |
| S6:N7 | 1.645 |
| C2-C8 | 1.524 |
| C8-F9 | 1.417 |
| C8-N10 | 1.411 |
| N10-C11 | 1.467 |
| C11-C12 | 1.537 |
| C12-C13 | 1.524 |
| C13-N14 | 1.498 |
| N14=O15 | 1.218 |
| N14-O16 | 1.228 |
| C13-C17 | 1.548 |
| C17-N18 | 1.446 |
| N18-N19 | 1.435 |
| C17-C20 | 1.537 |
| C20-N21 | 1.451 |
| N21-O22 | 1.438 |
| N7:C3 | 1.313 |
| C20-C11 | 1.541 |
| C1-H23 | 1.089 |
| C1-H24 | 1.087 |
| C1-H25 | 1.088 |
| C2-H26 | 1.093 |
| C5-H27 | 1.079 |
| C8-H28 | 1.088 |
| N10-H29 | 1.011 |
| C11-H30 | 1.093 |
| C12-H31 | 1.085 |
| C12-H32 | 1.088 |
| C13-H33 | 1.084 |
| C17-H34 | 1.092 |
| N18-H35 | 1.012 |
| N19-H36 | 1.015 |
| N19-H37 | 1.010 |
| C20-H38 | 1.091 |
| N21-H39 | 1.014 |
| O22-H40 | 0.972 |

| angle | value (degrees) |
| --- | --- |
| C1-C2-C3 | 112.6 |
| C1-C2-C8 | 113.1 |
| C3-C2-C8 | 108.5 |
| C2-C3-N4 | 118.9 |
| C2-C3-N7 | 122.2 |
| N4-C3-N7 | 118.9 |
| C3-N4-C5 | 108.3 |
| N4-C5-S6 | 112.3 |
| C5-S6-N7 | 92.6 |
| S6-N7-C3 | 107.9 |
| C2-C8-F9 | 107.4 |
| C2-C8-N10 | 112.8 |
| F9-C8-N10 | 111.3 |
| C8-N10-C11 | 115.0 |

### C#C/C=C/OCC(=C)c1ccc(C(F)(F)F)cc1

| bond | length (Å) |
| --- | --- |
| C1#C2 | 1.208 |
| C2-C3 | 1.423 |
| C3=C4 | 1.344 |
| C4-O5 | 1.346 |
| O5-C6 | 1.422 |
| C6-C7 | 1.498 |
| C7=C8 | 1.338 |
| C7-C9 | 1.480 |
| C9:C10 | 1.397 |
| C10:C11 | 1.388 |
| C11:C12 | 1.389 |
| C12-C13 | 1.499 |
| C13-F14 | 1.340 |
| C13-F15 | 1.341 |
| C13-F16 | 1.336 |
| C12:C17 | 1.391 |
| C17:C18 | 1.386 |
| C18:C9 | 1.399 |
| C1-H19 | 1.061 |
| C3-H20 | 1.080 |
| C4-H21 | 1.080 |
| C6-H22 | 1.092 |
| C6-H23 | 1.095 |
| C8-H24 | 1.080 |
| C8-H25 | 1.081 |
| C10-H26 | 1.081 |
| C11-H27 | 1.080 |
| C17-H28 | 1.081 |
| C18-H29 | 1.080 |

| angle | value (degrees) |
| --- | --- |
| C1-C2-C3 | 178.7 |
| C2-C3-C4 | 120.7 |
| C3-C4-O5 | 127.2 |
| C4-O5-C6 | 116.3 |
| O5-C6-C7 | 108.5 |
| C6-C7-C8 | 119.5 |
| C6-C7-C9 | 118.0 |
| C8-C7-C9 | 122.5 |
| C7-C9-C10 | 120.7 |
| C7-C9-C18 | 120.9 |
| C10-C9-C18 | 118.4 |
| C9-C10-C11 | 121.1 |
| C10-C11-C12 | 119.7 |
| C11-C12-C13 | 120.9 |

### C#C/C=C\OCC(=C)c1ccc(C(F)(F)F)cc1

| bond | length (Å) |
| --- | --- |
| C1#C2 | 1.209 |
| C2-C3 | 1.422 |
| C3=C4 | 1.345 |
| C4-O5 | 1.346 |
| O5-C6 | 1.420 |
| C6-C7 | 1.509 |
| C7=C8 | 1.335 |
| C7-C9 | 1.478 |
| C9:C10 | 1.398 |
| C10:C11 | 1.389 |
| C11:C12 | 1.389 |
| C12-C13 | 1.499 |
| C13-F14 | 1.337 |
| C13-F15 | 1.343 |
| C13-F16 | 1.338 |
| C12:C17 | 1.392 |
| C17:C18 | 1.386 |
| C18:C9 | 1.399 |
| C1-H19 | 1.062 |
| C3-H20 | 1.081 |
| C4-H21 | 1.080 |
| C6-H22 | 1.090 |
| C6-H23 | 1.090 |
| C8-H24 | 1.079 |
| C8-H25 | 1.080 |
| C10-H26 | 1.081 |
| C11-H27 | 1.080 |
| C17-H28 | 1.080 |
| C18-H29 | 1.081 |

| angle | value (degrees) |
| --- | --- |
| C1-C2-C3 | 175.8 |
| C2-C3-C4 | 129.8 |
| C3-C4-O5 | 131.8 |
| C4-O5-C6 | 119.0 |
| O5-C6-C7 | 113.2 |
| C6-C7-C8 | 121.7 |
| C6-C7-C9 | 115.9 |
| C8-C7-C9 | 122.4 |
| C7-C9-C10 | 120.9 |
| C7-C9-C18 | 120.7 |
| C10-C9-C18 | 118.4 |
| C9-C10-C11 | 121.0 |
| C10-C11-C12 | 119.8 |
| C11-C12-C13 | 119.8 |

### C=C[C@H](S/C=C/[C@@H]1CO1)C1CCC1

| bond | length (Å) |
| --- | --- |
| C1=C2 | 1.333 |
| C2-C3 | 1.498 |
| C3-S4 | 1.833 |
| S4-C5 | 1.747 |
| C5=C6 | 1.337 |
| C6-C7 | 1.471 |
| C7-C8 | 1.465 |
| C8-O9 | 1.426 |
| C3-C10 | 1.512 |
| C10-C11 | 1.543 |
| C11-C12 | 1.545 |
| C12-C13 | 1.544 |
| O9-C7 | 1.438 |
| C13-C10 | 1.549 |
| C1-H14 | 1.080 |
| C1-H15 | 1.081 |
| C2-H16 | 1.084 |
| C3-H17 | 1.095 |
| C5-H18 | 1.085 |
| C6-H19 | 1.084 |
| C7-H20 | 1.084 |
| C8-H21 | 1.083 |
| C8-H22 | 1.083 |
| C10-H23 | 1.092 |
| C11-H24 | 1.087 |
| C11-H25 | 1.091 |
| C12-H26 | 1.089 |
| C12-H27 | 1.087 |
| C13-H28 | 1.091 |
| C13-H29 | 1.088 |

| angle | value (degrees) |
| --- | --- |
| C1-C2-C3 | 125.4 |
| C2-C3-S4 | 109.9 |
| C2-C3-C10 | 115.6 |
| S4-C3-C10 | 111.4 |
| C3-S4-C5 | 100.2 |
| S4-C5-C6 | 123.0 |
| C5-C6-C7 | 122.2 |
| C6-C7-C8 | 121.1 |
| C6-C7-O9 | 116.1 |
| C8-C7-O9 | 58.8 |
| C7-C8-O9 | 59.6 |
| C8-O9-C7 | 61.5 |
| C3-C10-C11 | 118.1 |
| C3-C10-C13 | 118.5 |